Geometry of COc1ccc(/C=C\[C@H]2C[C@@H]2CC(C)=O)cc1, C15H18O2, calculated (gas phase, Å, at the energy minimum)

35
C15H18O2
C 2.15 2.42 -3.74
O 1.52 1.22 -4.18
C 1.01 0.42 -3.21
C 0.37 -0.74 -3.66
C -0.19 -1.62 -2.75
C -0.15 -1.37 -1.37
C -0.77 -2.32 -0.44
C -1.43 -2.03 0.69
C -1.73 -0.69 1.22
C -2.84 -0.54 2.24
C -1.41 -0.36 2.67
C -0.89 1.02 2.99
C 0.55 1.19 2.54
C 1.55 0.19 3.06
O 0.87 2.07 1.77
C 0.51 -0.22 -0.95
C 1.08 0.68 -1.85
H 2.47 2.93 -4.64
H 1.45 3.05 -3.19
H 3.01 2.20 -3.12
H 0.34 -0.93 -4.72
H -0.67 -2.52 -3.11
H -0.70 -3.37 -0.72
H -1.81 -2.86 1.28
H -1.61 0.13 0.53
H -3.45 0.35 2.17
H -3.35 -1.43 2.54
H -0.99 -1.17 3.24
H -1.49 1.78 2.49
H -0.95 1.20 4.07
H 1.42 0.03 4.13
H 2.55 0.54 2.84
H 1.38 -0.77 2.57
H 0.61 -0.01 0.11
H 1.58 1.55 -1.46

Rotational constants (GHz): 0.682, 0.279, 0.219